Reaction enthalpies from bond strengths, computed (isolated molecules, 298.15 K, bond dissociation enthalpies in kcal/mol, ±0.6 kcal/mol)

COc1ccc2ccc(C(C)(C)C)nc2c1 + [H][H] → COc1ccc2cccnc2c1 + CC(C)C: ΔH -4.1 kcal/mol
  broken: C-C in COc1ccc2ccc(C(C)(C)C)nc2c1 94.7, H-H in [H][H] 104.1
  formed: C-H in COc1ccc2cccnc2c1 106.1, C-H in CC(C)C 96.8

COc1ccc2ccc(CN)nc2c1 + Cl → COc1ccc2ccc(CCl)nc2c1 + N: ΔH -1.6 kcal/mol
  broken: C-N in COc1ccc2ccc(CN)nc2c1 74.8, Cl-H in Cl 103.0
  formed: C-Cl in COc1ccc2ccc(CCl)nc2c1 72.2, N-H in N 107.2